## Computed tautomers (gas phase, 298.15 K, machine-learned potential, ±2 kJ/mol)

tautomer A: tautomer B | ΔH (A to B) (kJ/mol) | ΔG (A to B) (kJ/mol) | B at equilibrium (%)
CC(=O)CC=Cc1cccc([SiH3])c1: CC(O)=CC=Cc1cccc([SiH3])c1 | 21 | 23 | <1
CC(=O)CC=Cc1cccc([SiH3])c1: C=C(O)C=CCc1cccc([SiH3])c1 | 46 | 50 | <1
CC(=O)CC=Cc1cccc([SiH3])c1: C=C(O)CC=Cc1cccc([SiH3])c1 | 47 | 50 | <1
CC(=O)CC=Cc1cccc([SiH3])c1: CC(=O)C=CCc1cccc([SiH3])c1 | 2 | 4 | 15
CC(C)(C)c1cc(-c2ccccc2)ccc1S: CC(C)(C)C1C=C(c2ccccc2)C=CC1=S | 93 | 95 | <1